# Computed bonds broken and formed (gas phase, 298.15 K, bond dissociation enthalpies in kcal/mol, ±0.5 kcal/mol)

COCCCC(=O)OC + O (water) → CO (methanol) + COCCCC(=O)O: ΔH 5.0 kcal/mol
  broken: C-O in COCCCC(=O)OC 87.5, O-H in O (water) 118.6
  formed: C-O in CO (methanol) 91.8, O-H in COCCCC(=O)O 109.3